Proton affinities, calculated (gas phase, 298.15 K, from a machine-learned potential, ±1.7 kJ/mol)

O=C(S)CCl:

ion formed,atom,proton affinity (kJ/mol)
[OH+]=C(S)CCl,O,789.8
O=C([SH2+])CCl,S,725.2

CC(=N)S(C)=O:

ion formed,atom,proton affinity (kJ/mol)
CC(=[NH2+])S(C)=O,N,897.7
CC(=N)S(C)=[OH+],O,885.0